## Calculated bonds broken and formed (gas phase, 298.15 K, bond dissociation enthalpies in kcal/mol, from a machine-learned potential, ±0.5 kcal/mol)

C=CNC(=S)NCl + S → C=CNC(=S)NS + Cl; broken N-Cl in C=CNC(=S)NCl 51.5, S-H in S 90.9; formed N-S in C=CNC(=S)NS 60.2, Cl-H in Cl 103.0; ΔH 142.4 - 163.2 = -20.8 kcal/mol

CC#CNC(N)=S + Br → CBr + C#CNC(N)=S; broken C-C in CC#CNC(N)=S 112.1, Br-H in Br 87.2; formed C-Br in CBr 70.2, C-H in C#CNC(N)=S 119.8; ΔH 199.3 - 190.0 = 9.3 kcal/mol